Bond strengths of C=CCOC=Cc1ccc(C(F)(F)F)cc1 (computed, gas phase, 298.15 K, from a machine-learned potential, ±0.6 kcal/mol)

bond: radicals formed; bond dissociation enthalpy (kcal/mol)
C-C: vinyl radical ([CH]=C) + [CH2]OC=Cc1ccc(C(F)(F)F)cc1; 98.3
C-O: allyl radical ([CH2]C=C) + [O]C=Cc1ccc(C(F)(F)F)cc1; 43.1
C-O: C=CC[O] + [CH]=Cc1ccc(C(F)(F)F)cc1; 100.8
C-C: [CH]=COCC=C + FC(F)(F)c1cc[c]cc1; 117.9
C-C: C=CCOC=Cc1cc[c]cc1 + F[C](F)F; 111.2
C-F: C=CCOC=Cc1ccc([C](F)F)cc1 + fluorine atom ([F]); 118.1
C-H: [CH]=CCOC=Cc1ccc(C(F)(F)F)cc1 + hydrogen atom ([H]); 111.3
C-H: C=[C]COC=Cc1ccc(C(F)(F)F)cc1 + hydrogen atom ([H]); 109.3
C-H: C=C[CH]OC=Cc1ccc(C(F)(F)F)cc1 + hydrogen atom ([H]); 82.7
C-H: C=CCO[C]=Cc1ccc(C(F)(F)F)cc1 + hydrogen atom ([H]); 108.7
C-H: C=CCOC=[C]c1ccc(C(F)(F)F)cc1 + hydrogen atom ([H]); 105.2
C-H: C=CCOC=Cc1[c]cc(C(F)(F)F)cc1 + hydrogen atom ([H]); 112.3
C-H: C=CCOC=Cc1c[c]c(C(F)(F)F)cc1 + hydrogen atom ([H]); 113.8